Enthalpies of homolysis (computed, isolated molecules, 298.15 K, from a machine-learned potential, ±0.5 kcal/mol)

[SiH3]C(Cl)Cl:

| bond | radicals formed | enthalpy of homolysis (kcal/mol) |
| --- | --- | --- |
| Si-H | [SiH2]C(Cl)Cl + hydrogen atom ([H]) | 92.8 |
| C-H | [SiH3][C](Cl)Cl + hydrogen atom ([H]) | 90.1 |
| C-Si | [SiH3] + Cl[CH]Cl | 80.0 |
| C-Cl | [SiH3][CH]Cl + chlorine atom ([Cl]) | 74.5 |

CC(=O)Oc1ccnc(OC(C)=O)n1:

| bond | radicals formed | enthalpy of homolysis (kcal/mol) |
| --- | --- | --- |
| C-H | CC(=O)Oc1[c]cnc(OC(C)=O)n1 + hydrogen atom ([H]) | 115.4 |
| C-H | CC(=O)Oc1c[c]nc(OC(C)=O)n1 + hydrogen atom ([H]) | 108.9 |
| C-O | CC(=O)Oc1ccn[c]n1 + CC([O])=O | 101.1 |
| C-H | [CH2]C(=O)Oc1nccc(OC(C)=O)n1 + hydrogen atom ([H]) | 98.8 |
| C-O | CC([O])=O + CC(=O)Oc1n[c]ccn1 | 98.8 |
| C-H | [CH2]C(=O)Oc1ccnc(OC(C)=O)n1 + hydrogen atom ([H]) | 98.5 |
| C-C | CC(=O)Oc1ccnc(O[C]=O)n1 + methyl radical ([CH3]) | 93.2 |
| C-C | methyl radical ([CH3]) + CC(=O)Oc1nccc(O[C]=O)n1 | 92.9 |
| C-O | CC(=O)Oc1ccnc([O])n1 + acetyl radical (C[C]=O) | 86.0 |
| C-O | acetyl radical (C[C]=O) + CC(=O)Oc1nccc([O])n1 | 85.5 |

CSCNCCO:

| bond | radicals formed | enthalpy of homolysis (kcal/mol) |
| --- | --- | --- |
| O-H | CSCNCC[O] + hydrogen atom ([H]) | 105.3 |
| N-H | CSC[N]CCO + hydrogen atom ([H]) | 95.9 |
| C-O | [CH2]CNCSC + hydroxyl radical ([OH]) | 95.4 |
| C-H | [CH2]SCNCCO + hydrogen atom ([H]) | 94.4 |
| C-H | CSCNC[CH]O + hydrogen atom ([H]) | 93.7 |
| C-H | CSCN[CH]CO + hydrogen atom ([H]) | 92.5 |
| C-H | CS[CH]NCCO + hydrogen atom ([H]) | 89.7 |
| C-N | CSC[NH] + [CH2]CO | 84.9 |
| C-C | [CH2]NCSC + [CH2]O | 81.2 |
| C-N | [CH2]SC + [NH]CCO | 76.0 |
| C-S | methyl radical ([CH3]) + OCCNC[S] | 72.9 |
| C-S | C[S] + [CH2]NCCO | 66.3 |

Fc1ccc2c(C(F)(F)F)c[nH]c2c1:

| bond | radicals formed | enthalpy of homolysis (kcal/mol) |
| --- | --- | --- |
| C-F | fluorine atom ([F]) + FC(F)(F)c1c[nH]c2c[c]ccc12 | 126.2 |
| C-H | Fc1ccc2c(C(F)(F)F)[c][nH]c2c1 + hydrogen atom ([H]) | 121.0 |
| C-F | F[C](F)c1c[nH]c2cc(F)ccc12 + fluorine atom ([F]) | 120.9 |
| C-C | Fc1ccc2[c]c[nH]c2c1 + F[C](F)F | 118.9 |
| C-H | Fc1[c]c2[nH]cc(C(F)(F)F)c2cc1 + hydrogen atom ([H]) | 116.6 |
| C-H | Fc1[c]cc2c(C(F)(F)F)c[nH]c2c1 + hydrogen atom ([H]) | 115.7 |
| C-H | Fc1c[c]c2c(C(F)(F)F)c[nH]c2c1 + hydrogen atom ([H]) | 114.5 |
| N-H | Fc1ccc2c(c1)[N]C=C2C(F)(F)F + hydrogen atom ([H]) | 95.0 |